**Conformers of C#C[C@@H]1[C@@H](Cl)NCC[C@@]1(O)F, computed (isolated molecules, atoms numbered as in the SMILES, hydrogens last, ±0.1 kcal/mol)**

conformer: shape | relative energy (kcal/mol)
- 1: C8-C9-O10-H20 -175°; C2 on C3 axial; Cl5 on C4 axial; O10 on C9 equatorial; F11 on C9 axial | 0.00
- 2: C8-C9-O10-H20 -172°; C2 on C3 equatorial; Cl5 on C4 equatorial; O10 on C9 axial; F11 on C9 equatorial | 0.05
- 3: C8-C9-O10-H20 -88°; C2 on C3 axial; Cl5 on C4 axial; O10 on C9 equatorial; F11 on C9 axial | 1.17
- 4: C8-C9-O10-H20 -84°; C2 on C3 axial; Cl5 on C4 axial; O10 on C9 equatorial; F11 on C9 axial | 5.36